Calculated conformers (isolated molecules, atoms numbered as in the SMILES, hydrogens last, ±0.4 kJ/mol)

**C#Cc1cccc(/C=C\CC(=O)OC)c1**

{"conformer": "1", "shape": "C6-C7-C8-C9 39°; C8-C9-C10-C11 -104°; C9-C10-C11-O12 104°; C10-C11-O13-C14 177°", "relative_energy_kj_per_mol": 0.00}
{"conformer": "2", "shape": "C6-C7-C8-C9 41°; C8-C9-C10-C11 -106°; C9-C10-C11-O12 97°; C10-C11-O13-C14 177°", "relative_energy_kj_per_mol": 0.01}
{"conformer": "3", "shape": "C6-C7-C8-C9 -134°; C8-C9-C10-C11 -103°; C9-C10-C11-O12 26°; C10-C11-O13-C14 -176°", "relative_energy_kj_per_mol": 2.80}
{"conformer": "4", "shape": "C6-C7-C8-C9 -38°; C8-C9-C10-C11 -146°; C9-C10-C11-O12 -10°; C10-C11-O13-C14 179°", "relative_energy_kj_per_mol": 3.08}

**C#Cc1cccc(/C=C/CC(C)(C)C)c1**

{"conformer": "1", "shape": "C6-C7-C8-C9 -171°; C8-C9-C10-C11 113°; C9-C10-C11-C12 60°", "relative_energy_kj_per_mol": 0.00}
{"conformer": "2", "shape": "C6-C7-C8-C9 11°; C8-C9-C10-C11 -112°; C9-C10-C11-C12 -178°", "relative_energy_kj_per_mol": 0.05}
{"conformer": "3", "shape": "C6-C7-C8-C9 -164°; C8-C9-C10-C11 -111°; C9-C10-C11-C12 -57°", "relative_energy_kj_per_mol": 0.08}
{"conformer": "4", "shape": "C6-C7-C8-C9 -8°; C8-C9-C10-C11 -113°; C9-C10-C11-C12 62°", "relative_energy_kj_per_mol": 0.10}

**C#Cc1cccc(/C=C/CC(C)C)c1**

{"conformer": "1", "shape": "C6-C7-C8-C9 -166°; C8-C9-C10-C11 -119°; C9-C10-C11-C12 64°", "relative_energy_kj_per_mol": 0.00}
{"conformer": "2", "shape": "C6-C7-C8-C9 170°; C8-C9-C10-C11 -119°; C9-C10-C11-C12 63°", "relative_energy_kj_per_mol": 0.03}
{"conformer": "3", "shape": "C6-C7-C8-C9 12°; C8-C9-C10-C11 -118°; C9-C10-C11-C12 65°", "relative_energy_kj_per_mol": 0.05}
{"conformer": "4", "shape": "C6-C7-C8-C9 10°; C8-C9-C10-C11 119°; C9-C10-C11-C12 174°", "relative_energy_kj_per_mol": 0.14}
{"conformer": "5", "shape": "C6-C7-C8-C9 12°; C8-C9-C10-C11 -113°; C9-C10-C11-C12 178°", "relative_energy_kj_per_mol": 1.99}

**C#Cc1cccc(/C=C\CC(C)C)c1**

{"conformer": "1", "shape": "C6-C7-C8-C9 -142°; C8-C9-C10-C11 135°; C9-C10-C11-C12 173°", "relative_energy_kj_per_mol": 0.00}
{"conformer": "2", "shape": "C6-C7-C8-C9 138°; C8-C9-C10-C11 -128°; C9-C10-C11-C12 -172°", "relative_energy_kj_per_mol": 0.15}
{"conformer": "3", "shape": "C6-C7-C8-C9 -143°; C8-C9-C10-C11 -106°; C9-C10-C11-C12 175°", "relative_energy_kj_per_mol": 0.43}
{"conformer": "4", "shape": "C6-C7-C8-C9 45°; C8-C9-C10-C11 125°; C9-C10-C11-C12 172°", "relative_energy_kj_per_mol": 0.68}
{"conformer": "5", "shape": "C6-C7-C8-C9 48°; C8-C9-C10-C11 -126°; C9-C10-C11-C12 65°", "relative_energy_kj_per_mol": 2.24}